# Computed bonds broken and formed (gas phase, 298.15 K, bond dissociation enthalpies in kcal/mol, from a machine-learned potential, ±0.6 kcal/mol)

CNC(=O)c1cccc(CN)c1 + hydrogen bromide, Br -> NCBr + CNC(=O)c1ccccc1; broken C-C in CNC(=O)c1cccc(CN)c1 95.9, Br-H in hydrogen bromide, Br 87.2; formed C-Br in NCBr 68.1, C-H in CNC(=O)c1ccccc1 112.8; ΔH 183.1 - 180.9 = 2.2 kcal/mol